**Enthalpies of homolysis (computed, isolated molecules, 298.15 K, from a machine-learned potential, ±0.5 kcal/mol)**

C=CC=C(C(=O)C(N)=O)c1ccc(Cl)cc1

| bond | radicals formed | enthalpy of homolysis (kcal/mol) |
| --- | --- | --- |
| C-C | C=CC=C([C]=O)c1ccc(Cl)cc1 + N[C]=O | 77.0 |
| C-C | C=CC=[C]c1ccc(Cl)cc1 + NC(=O)[C]=O | 91.7 |
| C-H | C=[C]C=C(C(=O)C(N)=O)c1ccc(Cl)cc1 + hydrogen atom ([H]) | 95.0 |
| C-Cl | C=CC=C(C(=O)C(N)=O)c1cc[c]cc1 + chlorine atom ([Cl]) | 97.1 |
| C-N | C=CC=C(C(=O)[C]=O)c1ccc(Cl)cc1 + amino radical ([NH2]) | 97.2 |
| C-H | C=C[C]=C(C(=O)C(N)=O)c1ccc(Cl)cc1 + hydrogen atom ([H]) | 102.4 |
| C-H | [CH]=CC=C(C(=O)C(N)=O)c1ccc(Cl)cc1 + hydrogen atom ([H]) | 112.1 |
| C-H | C=CC=C(C(=O)C(N)=O)c1[c]cc(Cl)cc1 + hydrogen atom ([H]) | 113.2 |
| C-H | C=CC=C(C(=O)C(N)=O)c1c[c]c(Cl)cc1 + hydrogen atom ([H]) | 114.4 |
| C-C | C=CC=[C]C(=O)C(N)=O + Clc1cc[c]cc1 | 114.6 |
| N-H | C=CC=C(C(=O)C([NH])=O)c1ccc(Cl)cc1 + hydrogen atom ([H]) | 115.6 |
| C-C | vinyl radical ([CH]=C) + [CH]=C(C(=O)C(N)=O)c1ccc(Cl)cc1 | 116.4 |

C=CC(N=C=O)N(C)C

| bond | radicals formed | enthalpy of homolysis (kcal/mol) |
| --- | --- | --- |
| C-N | C=C[CH]N=C=O + C[N]C | 64.2 |
| C-N | C=C[CH]N(C)C + [N]=C=O | 74.7 |
| C-H | C=C[C](N=C=O)N(C)C + hydrogen atom ([H]) | 79.1 |
| C-N | C=CC([N]C)N=C=O + methyl radical ([CH3]) | 81.6 |
| C-C | vinyl radical ([CH]=C) + CN(C)[CH]N=C=O | 91.3 |
| C-H | [CH2]N(C)C(C=C)N=C=O + hydrogen atom ([H]) | 93.2 |
| C-H | C=[C]C(N=C=O)N(C)C + hydrogen atom ([H]) | 109.8 |
| C-H | [CH]=CC(N=C=O)N(C)C + hydrogen atom ([H]) | 111.3 |

CCOCOC(C)=O

| bond | radicals formed | enthalpy of homolysis (kcal/mol) |
| --- | --- | --- |
| C-O | ethyl radical ([CH2]C) + CC(=O)OC[O] | 84.9 |
| C-C | methyl radical ([CH3]) + [CH2]OCOC(C)=O | 88.7 |
| C-O | CC[O] + [CH2]OC(C)=O | 89.1 |
| C-O | [CH2]OCC + CC([O])=O | 89.2 |
| C-C | CCOCO[C]=O + methyl radical ([CH3]) | 93.1 |
| C-H | C[CH]OCOC(C)=O + hydrogen atom ([H]) | 96.3 |
| C-O | CCOC[O] + acetyl radical (C[C]=O) | 96.8 |
| C-H | CCO[CH]OC(C)=O + hydrogen atom ([H]) | 98.3 |
| C-H | [CH2]C(=O)OCOCC + hydrogen atom ([H]) | 100.2 |
| C-H | [CH2]COCOC(C)=O + hydrogen atom ([H]) | 102.9 |

O=Cc1cc([N+](=O)[O-])ccn1

| bond | radicals formed | enthalpy of homolysis (kcal/mol) |
| --- | --- | --- |
| C-N | O=Cc1c[c]ccn1 + O=[N+][O-] | 69.2 |
| C-C | formyl radical ([CH]=O) + O=[N+]([O-])c1c[c]ncc1 | 93.6 |
| C-H | O=[C]c1cc([N+](=O)[O-])ccn1 + hydrogen atom ([H]) | 93.9 |
| C-H | O=Cc1cc([N+](=O)[O-])c[c]n1 + hydrogen atom ([H]) | 109.2 |
| C-H | O=Cc1cc([N+](=O)[O-])[c]cn1 + hydrogen atom ([H]) | 116.8 |
| C-H | O=Cc1[c]c([N+](=O)[O-])ccn1 + hydrogen atom ([H]) | 118.3 |

C[N+](C)([O-])CCC(=O)O

| bond | radicals formed | enthalpy of homolysis (kcal/mol) |
| --- | --- | --- |
| C-C | [CH2][N+](C)(C)[O-] + [CH2]C(=O)O | 93.2 |
| C-H | C[N+](C)([O-])C[CH]C(=O)O + hydrogen atom ([H]) | 95.5 |
| C-C | [CH2]C[N+](C)(C)[O-] + O=[C]O | 98.9 |
| C-H | C[N+](C)([O-])[CH]CC(=O)O + hydrogen atom ([H]) | 99.6 |
| C-H | [CH2][N+](C)([O-])CCC(=O)O + hydrogen atom ([H]) | 104.0 |
| C-O | C[N+](C)([O-])CC[C]=O + hydroxyl radical ([OH]) | 115.2 |
| O-H | C[N+](C)([O-])CCC([O])=O + hydrogen atom ([H]) | 115.3 |

O=S(=O)(CCO)NCF

| bond | radicals formed | enthalpy of homolysis (kcal/mol) |
| --- | --- | --- |
| N-S | O=[S](=O)CCO + [NH]CF | 75.4 |
| C-S | O=[S](=O)NCF + [CH2]CO | 77.9 |
| C-C | [CH2]S(=O)(=O)NCF + [CH2]O | 90.9 |
| C-H | O=S(=O)(C[CH]O)NCF + hydrogen atom ([H]) | 92.8 |
| C-O | [CH2]CS(=O)(=O)NCF + hydroxyl radical ([OH]) | 94.6 |
| C-N | [NH]S(=O)(=O)CCO + [CH2]F | 95.2 |
| C-H | O=S(=O)([CH]CO)NCF + hydrogen atom ([H]) | 100.7 |
| C-H | O=S(=O)(CCO)N[CH]F + hydrogen atom ([H]) | 100.9 |
| N-H | O=S(=O)(CCO)[N]CF + hydrogen atom ([H]) | 105.3 |
| O-H | [O]CCS(=O)(=O)NCF + hydrogen atom ([H]) | 108.1 |
| C-F | [CH2]NS(=O)(=O)CCO + fluorine atom ([F]) | 112.9 |

CC#CCC(N)(O)c1ccc(Cl)cc1

| bond | radicals formed | enthalpy of homolysis (kcal/mol) |
| --- | --- | --- |
| C-C | [CH2]C#CC + N[C](O)c1ccc(Cl)cc1 | 65.1 |
| C-N | CC#CC[C](O)c1ccc(Cl)cc1 + amino radical ([NH2]) | 78.2 |
| C-O | CC#CC[C](N)c1ccc(Cl)cc1 + hydroxyl radical ([OH]) | 85.6 |
| C-H | [CH2]C#CCC(N)(O)c1ccc(Cl)cc1 + hydrogen atom ([H]) | 91.2 |
| C-H | CC#C[CH]C(N)(O)c1ccc(Cl)cc1 + hydrogen atom ([H]) | 91.6 |
| C-Cl | CC#CCC(N)(O)c1cc[c]cc1 + chlorine atom ([Cl]) | 97.3 |
| C-C | CC#CC[C](N)O + Clc1cc[c]cc1 | 100.4 |
| N-H | CC#CCC([NH])(O)c1ccc(Cl)cc1 + hydrogen atom ([H]) | 104.2 |
| O-H | CC#CCC(N)([O])c1ccc(Cl)cc1 + hydrogen atom ([H]) | 107.2 |
| C-H | CC#CCC(N)(O)c1[c]cc(Cl)cc1 + hydrogen atom ([H]) | 113.4 |
| C-H | CC#CCC(N)(O)c1c[c]c(Cl)cc1 + hydrogen atom ([H]) | 114.3 |
| C-C | methyl radical ([CH3]) + [C]#CCC(N)(O)c1ccc(Cl)cc1 | 125.7 |
| C-C | [C]#CC + [CH2]C(N)(O)c1ccc(Cl)cc1 | 127.5 |